## Computed reaction enthalpies from bond strengths (isolated molecules, 298.15 K, bond dissociation enthalpies in kcal/mol, from a machine-learned potential, ±0.5 kcal/mol)

C=CCCC(CC=O)C(=O)O + C → CC=O + C=CCCC(C)C(=O)O; broken C-C in C=CCCC(CC=O)C(=O)O 84.3, C-H in C 104.7; formed C-C in CC=O 84.4, C-H in C=CCCC(C)C(=O)O 103.1; ΔH 189.0 - 187.5 = 1.5 kcal/mol